Isomers (calculated, isolated molecules, 298.15 K, ±0.014 eV)

C6H9NO

isomer: enthalpy above the lowest of these (eV)
N#C[C@@H]1CC[C@H]1CO: 0.000
O=C1C[C@@H](C2CC2)N1: 0.036

C10H8F6N2O4S

O=C(Oc1cnns1)[C@@H]1C[C@H](OC(F)(F)F)C[C@H]1OC(F)(F)F: 0.000
O=C(Oc1cnns1)[C@@H]1C[C@@H](OC(F)(F)F)C[C@@H]1OC(F)(F)F: 0.008
O=C(Oc1cnns1)[C@@H]1C[C@H](OC(F)(F)F)C[C@@H]1OC(F)(F)F: 0.030
O=C(Oc1cnns1)[C@@H]1C[C@@H](OC(F)(F)F)C[C@H]1OC(F)(F)F: 0.032

C9H15BF3NO5

C[C@@H]1N[C@H](B(O)OC[C@@H](O)C(=O)O)C[C@H]1C(F)(F)F: 0.000
C[C@@H]1N[C@@H](B(O)OC[C@H](O)C(=O)O)C[C@H]1C(F)(F)F: 0.083
C[C@@H]1N[C@@H](B(O)OC[C@@H](O)C(=O)O)C[C@H]1C(F)(F)F: 0.096
C[C@@H]1N[C@H](B(O)OC[C@@H](O)C(=O)O)C[C@@H]1C(F)(F)F: 0.152